**Reaction energies (computed, gas phase, 298.15 K, from a machine-learned potential, ±3 kJ/mol)**

reaction: type; reaction enthalpy (kJ/mol); ΔG (kJ/mol); log10 K
- O=[N+]([O-])c1ccc(C=CC=CC2CO2)cc1 + chlorine (ClCl) -> O=[N+]([O-])c1ccc(C=CC=CC2CO2)cc1Cl + hydrogen chloride (Cl): chlorination of the aromatic ring; -90.6; -87.5; 15.3
- CC(=CC(C)(C)C)c1ccc(N)cc1 + 1,3-butadiene (C=CC=C) -> CC(C)(C)C1CC=CCC1(C)c1ccc(N)cc1: Diels-Alder reaction with 1,3-butadiene; -127.4; -56.2; 9.8
- CS(=O)(=O)CCCCl + methane (C) -> CCCS(C)(=O)=O + chloromethane (CCl): exchange of groups with methane; 19.0; 11.2; -2.0
- CC(=O)NCCCN(C)C + chlorine (ClCl) -> CC(=O)NCC(Cl)CN(C)C + hydrogen chloride (Cl): chlorination of a saturated carbon; -126.5; -124.1; 21.7
- COOCC#N + chlorine (ClCl) -> COOC(Cl)C#N + hydrogen chloride (Cl): chlorination of a saturated carbon; -105.0; -102.2; 17.9
- OCc1cc(Cl)n[nH]1 -> O=Cc1cc(Cl)n[nH]1 + hydrogen ([H][H]): loss of hydrogen from the alcohol; 63.6; 29.0; -5.1
- CC(C)CNC(=O)NCCO -> CC(C)CNC(=O)NCC=O + hydrogen ([H][H]): loss of hydrogen from the alcohol; 73.0; 36.0; -6.3
- NCc1ccc2cc(-c3ccccc3)oc2c1 + chlorine (ClCl) -> NCc1cc(Cl)c2cc(-c3ccccc3)oc2c1 + hydrogen chloride (Cl): chlorination of the aromatic ring; -124.8; -122.3; 21.4